Calculated effects of one substituent (gas phase, 298.15 K, machine-learned potential, ±0.5 kcal/mol)

Bond dissociation enthalpy:

{"substituent": "cyclopropyl", "molecule": "CC(C)c1cccc(NC(=O)CC2CC2)c1", "product": "CC(C)c1c[c]cc(NC(=O)CC2CC2)c1 + [H]", "bond_dissociation_enthalpy_kcal_per_mol": 112.3}
{"substituent": "vinyl", "molecule": "C=CCC(=O)Nc1cccc(C(C)C)c1", "product": "C=CCC(=O)Nc1c[c]cc(C(C)C)c1 + [H]", "bond_dissociation_enthalpy_kcal_per_mol": 112.4}
{"substituent": "aminomethyl", "molecule": "CC(C)c1cccc(NC(=O)CCN)c1", "product": "CC(C)c1c[c]cc(NC(=O)CCN)c1 + [H]", "bond_dissociation_enthalpy_kcal_per_mol": 112.4}
{"substituent": "ethyl", "molecule": "CCCC(=O)Nc1cccc(C(C)C)c1", "product": "CCCC(=O)Nc1c[c]cc(C(C)C)c1 + [H]", "bond_dissociation_enthalpy_kcal_per_mol": 112.4}
{"substituent": "amino", "molecule": "CC(C)c1cccc(NC(=O)CN)c1", "product": "CC(C)c1c[c]cc(NC(=O)CN)c1 + [H]", "bond_dissociation_enthalpy_kcal_per_mol": 112.5}
{"substituent": "acetamido", "molecule": "CC(=O)NCC(=O)Nc1cccc(C(C)C)c1", "product": "CC(=O)NCC(=O)Nc1c[c]cc(C(C)C)c1 + [H]", "bond_dissociation_enthalpy_kcal_per_mol": 112.5}
{"substituent": "dimethylamino", "molecule": "CC(C)c1cccc(NC(=O)CN(C)C)c1", "product": "CC(C)c1c[c]cc(NC(=O)CN(C)C)c1 + [H]", "bond_dissociation_enthalpy_kcal_per_mol": 112.5}
{"substituent": "methoxycarbonyl", "molecule": "COC(=O)CC(=O)Nc1cccc(C(C)C)c1", "product": "COC(=O)CC(=O)Nc1c[c]cc(C(C)C)c1 + [H]", "bond_dissociation_enthalpy_kcal_per_mol": 112.5}
{"substituent": "carbamoyl", "molecule": "CC(C)c1cccc(NC(=O)CC(N)=O)c1", "product": "CC(C)c1c[c]cc(NC(=O)CC(N)=O)c1 + [H]", "bond_dissociation_enthalpy_kcal_per_mol": 112.6}
{"substituent": "methyl", "molecule": "CCC(=O)Nc1cccc(C(C)C)c1", "product": "CCC(=O)Nc1c[c]cc(C(C)C)c1 + [H]", "bond_dissociation_enthalpy_kcal_per_mol": 112.6}
{"substituent": "H", "molecule": "CC(=O)Nc1cccc(C(C)C)c1", "product": "CC(=O)Nc1c[c]cc(C(C)C)c1 + [H]", "bond_dissociation_enthalpy_kcal_per_mol": 112.6}
{"substituent": "isopropyl", "molecule": "CC(C)CC(=O)Nc1cccc(C(C)C)c1", "product": "CC(C)CC(=O)Nc1c[c]cc(C(C)C)c1 + [H]", "bond_dissociation_enthalpy_kcal_per_mol": 112.6}
{"substituent": "methoxy", "molecule": "COCC(=O)Nc1cccc(C(C)C)c1", "product": "COCC(=O)Nc1c[c]cc(C(C)C)c1 + [H]", "bond_dissociation_enthalpy_kcal_per_mol": 112.6}
{"substituent": "tert-butyl", "molecule": "CC(C)c1cccc(NC(=O)CC(C)(C)C)c1", "product": "CC(C)c1c[c]cc(NC(=O)CC(C)(C)C)c1 + [H]", "bond_dissociation_enthalpy_kcal_per_mol": 112.6}
{"substituent": "acetyl", "molecule": "CC(=O)CC(=O)Nc1cccc(C(C)C)c1", "product": "CC(=O)CC(=O)Nc1c[c]cc(C(C)C)c1 + [H]", "bond_dissociation_enthalpy_kcal_per_mol": 112.6}
{"substituent": "acetoxy", "molecule": "CC(=O)OCC(=O)Nc1cccc(C(C)C)c1", "product": "CC(=O)OCC(=O)Nc1c[c]cc(C(C)C)c1 + [H]", "bond_dissociation_enthalpy_kcal_per_mol": 112.6}
{"substituent": "formyl", "molecule": "CC(C)c1cccc(NC(=O)CC=O)c1", "product": "CC(C)c1c[c]cc(NC(=O)CC=O)c1 + [H]", "bond_dissociation_enthalpy_kcal_per_mol": 112.6}
{"substituent": "methylthio", "molecule": "CSCC(=O)Nc1cccc(C(C)C)c1", "product": "CSCC(=O)Nc1c[c]cc(C(C)C)c1 + [H]", "bond_dissociation_enthalpy_kcal_per_mol": 112.6}
{"substituent": "carboxy", "molecule": "CC(C)c1cccc(NC(=O)CC(=O)O)c1", "product": "CC(C)c1c[c]cc(NC(=O)CC(=O)O)c1 + [H]", "bond_dissociation_enthalpy_kcal_per_mol": 112.6}
{"substituent": "mercapto", "molecule": "CC(C)c1cccc(NC(=O)CS)c1", "product": "CC(C)c1c[c]cc(NC(=O)CS)c1 + [H]", "bond_dissociation_enthalpy_kcal_per_mol": 112.6}
{"substituent": "ethynyl", "molecule": "C#CCC(=O)Nc1cccc(C(C)C)c1", "product": "C#CCC(=O)Nc1c[c]cc(C(C)C)c1 + [H]", "bond_dissociation_enthalpy_kcal_per_mol": 112.7}
{"substituent": "hydroxymethyl", "molecule": "CC(C)c1cccc(NC(=O)CCO)c1", "product": "CC(C)c1c[c]cc(NC(=O)CCO)c1 + [H]", "bond_dissociation_enthalpy_kcal_per_mol": 112.7}
{"substituent": "chloro", "molecule": "CC(C)c1cccc(NC(=O)CCl)c1", "product": "CC(C)c1c[c]cc(NC(=O)CCl)c1 + [H]", "bond_dissociation_enthalpy_kcal_per_mol": 112.7}
{"substituent": "fluoro", "molecule": "CC(C)c1cccc(NC(=O)CF)c1", "product": "CC(C)c1c[c]cc(NC(=O)CF)c1 + [H]", "bond_dissociation_enthalpy_kcal_per_mol": 112.7}
{"substituent": "bromo", "molecule": "CC(C)c1cccc(NC(=O)CBr)c1", "product": "CC(C)c1c[c]cc(NC(=O)CBr)c1 + [H]", "bond_dissociation_enthalpy_kcal_per_mol": 112.8}
{"substituent": "hydroxy", "molecule": "CC(C)c1cccc(NC(=O)CO)c1", "product": "CC(C)c1c[c]cc(NC(=O)CO)c1 + [H]", "bond_dissociation_enthalpy_kcal_per_mol": 112.8}
{"substituent": "trifluoromethyl", "molecule": "CC(C)c1cccc(NC(=O)CC(F)(F)F)c1", "product": "CC(C)c1c[c]cc(NC(=O)CC(F)(F)F)c1 + [H]", "bond_dissociation_enthalpy_kcal_per_mol": 112.8}
{"substituent": "cyano", "molecule": "CC(C)c1cccc(NC(=O)CC#N)c1", "product": "CC(C)c1c[c]cc(NC(=O)CC#N)c1 + [H]", "bond_dissociation_enthalpy_kcal_per_mol": 112.8}
{"substituent": "methylsulfonyl", "molecule": "CC(C)c1cccc(NC(=O)CS(C)(=O)=O)c1", "product": "CC(C)c1c[c]cc(NC(=O)CS(C)(=O)=O)c1 + [H]", "bond_dissociation_enthalpy_kcal_per_mol": 112.8}
{"substituent": "nitro", "molecule": "CC(C)c1cccc(NC(=O)C[N+](=O)[O-])c1", "product": "CC(C)c1c[c]cc(NC(=O)C[N+](=O)[O-])c1 + [H]", "bond_dissociation_enthalpy_kcal_per_mol": 112.9}

{"substituent": "formyl", "molecule": "NC(C=O)C(=O)OCF", "product": "N[C](C=O)C(=O)OCF + [H]", "bond_dissociation_enthalpy_kcal_per_mol": 69.0}
{"substituent": "acetyl", "molecule": "CC(=O)C(N)C(=O)OCF", "product": "CC(=O)[C](N)C(=O)OCF + [H]", "bond_dissociation_enthalpy_kcal_per_mol": 69.7}
{"substituent": "vinyl", "molecule": "C=CC(N)C(=O)OCF", "product": "C=C[C](N)C(=O)OCF + [H]", "bond_dissociation_enthalpy_kcal_per_mol": 70.3}
{"substituent": "carbamoyl", "molecule": "NC(=O)C(N)C(=O)OCF", "product": "N[C](C(N)=O)C(=O)OCF + [H]", "bond_dissociation_enthalpy_kcal_per_mol": 70.6}
{"substituent": "ethynyl", "molecule": "C#CC(N)C(=O)OCF", "product": "C#C[C](N)C(=O)OCF + [H]", "bond_dissociation_enthalpy_kcal_per_mol": 70.7}
{"substituent": "cyano", "molecule": "N#CC(N)C(=O)OCF", "product": "N#C[C](N)C(=O)OCF + [H]", "bond_dissociation_enthalpy_kcal_per_mol": 72.5}
{"substituent": "acetamido", "molecule": "CC(=O)NC(N)C(=O)OCF", "product": "CC(=O)N[C](N)C(=O)OCF + [H]", "bond_dissociation_enthalpy_kcal_per_mol": 73.3}
{"substituent": "phenyl", "molecule": "NC(C(=O)OCF)c1ccccc1", "product": "N[C](C(=O)OCF)c1ccccc1 + [H]", "bond_dissociation_enthalpy_kcal_per_mol": 73.8}
{"substituent": "amino", "molecule": "NC(N)C(=O)OCF", "product": "N[C](N)C(=O)OCF + [H]", "bond_dissociation_enthalpy_kcal_per_mol": 73.9}
{"substituent": "methoxycarbonyl", "molecule": "COC(=O)C(N)C(=O)OCF", "product": "COC(=O)[C](N)C(=O)OCF + [H]", "bond_dissociation_enthalpy_kcal_per_mol": 75.2}
{"substituent": "carboxy", "molecule": "NC(C(=O)O)C(=O)OCF", "product": "N[C](C(=O)O)C(=O)OCF + [H]", "bond_dissociation_enthalpy_kcal_per_mol": 75.6}
{"substituent": "hydroxy", "molecule": "NC(O)C(=O)OCF", "product": "N[C](O)C(=O)OCF + [H]", "bond_dissociation_enthalpy_kcal_per_mol": 76.3}
{"substituent": "aminomethyl", "molecule": "NCC(N)C(=O)OCF", "product": "NC[C](N)C(=O)OCF + [H]", "bond_dissociation_enthalpy_kcal_per_mol": 77.9}
{"substituent": "mercapto", "molecule": "NC(S)C(=O)OCF", "product": "N[C](S)C(=O)OCF + [H]", "bond_dissociation_enthalpy_kcal_per_mol": 78.0}
{"substituent": "cyclopropyl", "molecule": "NC(C(=O)OCF)C1CC1", "product": "N[C](C(=O)OCF)C1CC1 + [H]", "bond_dissociation_enthalpy_kcal_per_mol": 78.0}
{"substituent": "dimethylamino", "molecule": "CN(C)C(N)C(=O)OCF", "product": "CN(C)[C](N)C(=O)OCF + [H]", "bond_dissociation_enthalpy_kcal_per_mol": 78.0}
{"substituent": "methyl", "molecule": "CC(N)C(=O)OCF", "product": "C[C](N)C(=O)OCF + [H]", "bond_dissociation_enthalpy_kcal_per_mol": 78.1}
{"substituent": "ethyl", "molecule": "CCC(N)C(=O)OCF", "product": "CC[C](N)C(=O)OCF + [H]", "bond_dissociation_enthalpy_kcal_per_mol": 78.3}
{"substituent": "isopropyl", "molecule": "CC(C)C(N)C(=O)OCF", "product": "CC(C)[C](N)C(=O)OCF + [H]", "bond_dissociation_enthalpy_kcal_per_mol": 78.6}
{"substituent": "benzyl", "molecule": "NC(Cc1ccccc1)C(=O)OCF", "product": "N[C](Cc1ccccc1)C(=O)OCF + [H]", "bond_dissociation_enthalpy_kcal_per_mol": 78.6}
{"substituent": "methylthio", "molecule": "CSC(N)C(=O)OCF", "product": "CS[C](N)C(=O)OCF + [H]", "bond_dissociation_enthalpy_kcal_per_mol": 79.1}
{"substituent": "H", "molecule": "NCC(=O)OCF", "product": "N[CH]C(=O)OCF + [H]", "bond_dissociation_enthalpy_kcal_per_mol": 79.8}
{"substituent": "tert-butyl", "molecule": "CC(C)(C)C(N)C(=O)OCF", "product": "CC(C)(C)[C](N)C(=O)OCF + [H]", "bond_dissociation_enthalpy_kcal_per_mol": 79.9}
{"substituent": "hydroxymethyl", "molecule": "NC(CO)C(=O)OCF", "product": "N[C](CO)C(=O)OCF + [H]", "bond_dissociation_enthalpy_kcal_per_mol": 80.2}
{"substituent": "methoxy", "molecule": "COC(N)C(=O)OCF", "product": "CO[C](N)C(=O)OCF + [H]", "bond_dissociation_enthalpy_kcal_per_mol": 80.3}
{"substituent": "methylsulfonyl", "molecule": "CS(=O)(=O)C(N)C(=O)OCF", "product": "CS(=O)(=O)[C](N)C(=O)OCF + [H]", "bond_dissociation_enthalpy_kcal_per_mol": 80.4}
{"substituent": "nitro", "molecule": "NC(C(=O)OCF)[N+](=O)[O-]", "product": "N[C](C(=O)OCF)[N+](=O)[O-] + [H]", "bond_dissociation_enthalpy_kcal_per_mol": 80.7}
{"substituent": "trifluoromethyl", "molecule": "NC(C(=O)OCF)C(F)(F)F", "product": "N[C](C(=O)OCF)C(F)(F)F + [H]", "bond_dissociation_enthalpy_kcal_per_mol": 80.7}
{"substituent": "chloro", "molecule": "NC(Cl)C(=O)OCF", "product": "N[C](Cl)C(=O)OCF + [H]", "bond_dissociation_enthalpy_kcal_per_mol": 83.4}
{"substituent": "acetoxy", "molecule": "CC(=O)OC(N)C(=O)OCF", "product": "CC(=O)O[C](N)C(=O)OCF + [H]", "bond_dissociation_enthalpy_kcal_per_mol": 84.4}
{"substituent": "bromo", "molecule": "NC(Br)C(=O)OCF", "product": "N[C](Br)C(=O)OCF + [H]", "bond_dissociation_enthalpy_kcal_per_mol": 85.1}
{"substituent": "fluoro", "molecule": "NC(F)C(=O)OCF", "product": "N[C](F)C(=O)OCF + [H]", "bond_dissociation_enthalpy_kcal_per_mol": 86.7}

Proton affinity:

{"substituent": "nitro", "molecule": "N#CCCC(N)(O)[N+](=O)[O-]", "product": "N#CCCC([NH3+])(O)[N+](=O)[O-]", "proton_affinity_kcal_per_mol": 200.2}
{"substituent": "fluoro", "molecule": "N#CCCC(N)(O)F", "product": "N#CCCC([NH3+])(O)F", "proton_affinity_kcal_per_mol": 206.6}
{"substituent": "acetyl", "molecule": "CC(=O)C(N)(O)CCC#N", "product": "CC(=O)C([NH3+])(O)CCC#N", "proton_affinity_kcal_per_mol": 212.3}
{"substituent": "hydroxy", "molecule": "N#CCCC(N)(O)O", "product": "N#CCCC([NH3+])(O)O", "proton_affinity_kcal_per_mol": 213.0}
{"substituent": "H", "molecule": "N#CCCC(N)O", "product": "N#CCCC([NH3+])O", "proton_affinity_kcal_per_mol": 213.6}
{"substituent": "methoxy", "molecule": "COC(N)(O)CCC#N", "product": "COC([NH3+])(O)CCC#N", "proton_affinity_kcal_per_mol": 215.7}
{"substituent": "ethyl", "molecule": "CCC(N)(O)CCC#N", "product": "CCC([NH3+])(O)CCC#N", "proton_affinity_kcal_per_mol": 219.5}